## Computed bond strengths (isolated molecules, 298.15 K, ±2 kJ/mol)

### CC(C)(C)COC(=O)NCc1ccccc1

{"bond": "C-H", "radicals_formed": "CC(C)(C)COC(=O)NCc1[c]cccc1 + [H]", "bond_dissociation_enthalpy_kj_per_mol": 470}
{"bond": "C-H", "radicals_formed": "CC(C)(C)COC(=O)NCc1cc[c]cc1 + [H]", "bond_dissociation_enthalpy_kj_per_mol": 470}
{"bond": "C-H", "radicals_formed": "CC(C)(C)COC(=O)NCc1c[c]ccc1 + [H]", "bond_dissociation_enthalpy_kj_per_mol": 469}
{"bond": "N-H", "radicals_formed": "CC(C)(C)COC(=O)[N]Cc1ccccc1 + [H]", "bond_dissociation_enthalpy_kj_per_mol": 445}
{"bond": "C-H", "radicals_formed": "[CH2]C(C)(C)COC(=O)NCc1ccccc1 + [H]", "bond_dissociation_enthalpy_kj_per_mol": 427}
{"bond": "C-N", "radicals_formed": "CC(C)(C)CO[C]=O + [NH]Cc1ccccc1", "bond_dissociation_enthalpy_kj_per_mol": 425}
{"bond": "C-O", "radicals_formed": "CC(C)(C)C[O] + O=[C]NCc1ccccc1", "bond_dissociation_enthalpy_kj_per_mol": 413}
{"bond": "C-H", "radicals_formed": "CC(C)(C)[CH]OC(=O)NCc1ccccc1 + [H]", "bond_dissociation_enthalpy_kj_per_mol": 412}
{"bond": "C-C", "radicals_formed": "[CH2]NC(=O)OCC(C)(C)C + [c]1ccccc1", "bond_dissociation_enthalpy_kj_per_mol": 404}
{"bond": "C-O", "radicals_formed": "[CH2]C(C)(C)C + [O]C(=O)NCc1ccccc1", "bond_dissociation_enthalpy_kj_per_mol": 379}
{"bond": "C-C", "radicals_formed": "[CH3] + C[C](C)COC(=O)NCc1ccccc1", "bond_dissociation_enthalpy_kj_per_mol": 368}
{"bond": "C-C", "radicals_formed": "C[C](C)C + [CH2]OC(=O)NCc1ccccc1", "bond_dissociation_enthalpy_kj_per_mol": 365}
{"bond": "C-N", "radicals_formed": "CC(C)(C)COC([NH])=O + [CH2]c1ccccc1", "bond_dissociation_enthalpy_kj_per_mol": 349}
{"bond": "C-H", "radicals_formed": "CC(C)(C)COC(=O)N[CH]c1ccccc1 + [H]", "bond_dissociation_enthalpy_kj_per_mol": 346}

### COCC(C)(C)F

{"bond": "C-F", "radicals_formed": "COC[C](C)C + [F]", "bond_dissociation_enthalpy_kj_per_mol": 488}
{"bond": "C-H", "radicals_formed": "[CH2]C(C)(F)COC + [H]", "bond_dissociation_enthalpy_kj_per_mol": 434}
{"bond": "C-H", "radicals_formed": "[CH2]OCC(C)(C)F + [H]", "bond_dissociation_enthalpy_kj_per_mol": 404}
{"bond": "C-H", "radicals_formed": "CO[CH]C(C)(C)F + [H]", "bond_dissociation_enthalpy_kj_per_mol": 399}
{"bond": "C-C", "radicals_formed": "COC[C](C)F + [CH3]", "bond_dissociation_enthalpy_kj_per_mol": 384}
{"bond": "C-O", "radicals_formed": "C[O] + [CH2]C(C)(C)F", "bond_dissociation_enthalpy_kj_per_mol": 363}
{"bond": "C-C", "radicals_formed": "[CH2]OC + C[C](C)F", "bond_dissociation_enthalpy_kj_per_mol": 363}
{"bond": "C-O", "radicals_formed": "[CH3] + CC(C)(F)C[O]", "bond_dissociation_enthalpy_kj_per_mol": 349}

### CCNc1cccc(OC(C)=O)c1

{"bond": "C-H", "radicals_formed": "CCNc1cc[c]c(OC(C)=O)c1 + [H]", "bond_dissociation_enthalpy_kj_per_mol": 484}
{"bond": "C-H", "radicals_formed": "CCNc1[c]ccc(OC(C)=O)c1 + [H]", "bond_dissociation_enthalpy_kj_per_mol": 474}
{"bond": "C-H", "radicals_formed": "CCNc1[c]c(OC(C)=O)ccc1 + [H]", "bond_dissociation_enthalpy_kj_per_mol": 472}
{"bond": "C-H", "radicals_formed": "CCNc1c[c]cc(OC(C)=O)c1 + [H]", "bond_dissociation_enthalpy_kj_per_mol": 472}
{"bond": "C-H", "radicals_formed": "[CH2]CNc1cccc(OC(C)=O)c1 + [H]", "bond_dissociation_enthalpy_kj_per_mol": 427}
{"bond": "C-N", "radicals_formed": "CC[NH] + CC(=O)Oc1c[c]ccc1", "bond_dissociation_enthalpy_kj_per_mol": 423}
{"bond": "C-O", "radicals_formed": "CCNc1c[c]ccc1 + CC([O])=O", "bond_dissociation_enthalpy_kj_per_mol": 418}
{"bond": "C-H", "radicals_formed": "[CH2]C(=O)Oc1cccc(NCC)c1 + [H]", "bond_dissociation_enthalpy_kj_per_mol": 412}
{"bond": "C-C", "radicals_formed": "CCNc1cccc(O[C]=O)c1 + [CH3]", "bond_dissociation_enthalpy_kj_per_mol": 389}
{"bond": "C-H", "radicals_formed": "C[CH]Nc1cccc(OC(C)=O)c1 + [H]", "bond_dissociation_enthalpy_kj_per_mol": 382}
{"bond": "N-H", "radicals_formed": "CC[N]c1cccc(OC(C)=O)c1 + [H]", "bond_dissociation_enthalpy_kj_per_mol": 372}
{"bond": "C-C", "radicals_formed": "[CH3] + [CH2]Nc1cccc(OC(C)=O)c1", "bond_dissociation_enthalpy_kj_per_mol": 341}
{"bond": "C-O", "radicals_formed": "CCNc1cccc([O])c1 + C[C]=O", "bond_dissociation_enthalpy_kj_per_mol": 313}
{"bond": "C-N", "radicals_formed": "[CH2]C + CC(=O)Oc1cccc([NH])c1", "bond_dissociation_enthalpy_kj_per_mol": 308}

### C#CCOC(=O)C(O)Cc1ccccc1

{"bond": "C-H", "radicals_formed": "[C]#CCOC(=O)C(O)Cc1ccccc1 + [H]", "bond_dissociation_enthalpy_kj_per_mol": 558}
{"bond": "C-C", "radicals_formed": "[C]#C + [CH2]OC(=O)C(O)Cc1ccccc1", "bond_dissociation_enthalpy_kj_per_mol": 508}
{"bond": "C-H", "radicals_formed": "C#CCOC(=O)C(O)Cc1[c]cccc1 + [H]", "bond_dissociation_enthalpy_kj_per_mol": 470}
{"bond": "C-H", "radicals_formed": "C#CCOC(=O)C(O)Cc1cc[c]cc1 + [H]", "bond_dissociation_enthalpy_kj_per_mol": 470}
{"bond": "C-H", "radicals_formed": "C#CCOC(=O)C(O)Cc1c[c]ccc1 + [H]", "bond_dissociation_enthalpy_kj_per_mol": 469}
{"bond": "O-H", "radicals_formed": "C#CCOC(=O)C([O])Cc1ccccc1 + [H]", "bond_dissociation_enthalpy_kj_per_mol": 460}
{"bond": "C-C", "radicals_formed": "C#CCOC(=O)C([CH2])O + [c]1ccccc1", "bond_dissociation_enthalpy_kj_per_mol": 438}
{"bond": "C-O", "radicals_formed": "C#CC[O] + O=[C]C(O)Cc1ccccc1", "bond_dissociation_enthalpy_kj_per_mol": 426}
{"bond": "C-H", "radicals_formed": "C#CCOC(=O)C(O)[CH]c1ccccc1 + [H]", "bond_dissociation_enthalpy_kj_per_mol": 384}
{"bond": "C-C", "radicals_formed": "C#CCO[C]=O + O[CH]Cc1ccccc1", "bond_dissociation_enthalpy_kj_per_mol": 380}
{"bond": "C-O", "radicals_formed": "C#CCOC(=O)[CH]Cc1ccccc1 + [OH]", "bond_dissociation_enthalpy_kj_per_mol": 378}
{"bond": "C-H", "radicals_formed": "C#C[CH]OC(=O)C(O)Cc1ccccc1 + [H]", "bond_dissociation_enthalpy_kj_per_mol": 367}
{"bond": "C-H", "radicals_formed": "C#CCOC(=O)[C](O)Cc1ccccc1 + [H]", "bond_dissociation_enthalpy_kj_per_mol": 350}
{"bond": "C-O", "radicals_formed": "C#C[CH2] + [O]C(=O)C(O)Cc1ccccc1", "bond_dissociation_enthalpy_kj_per_mol": 320}
{"bond": "C-C", "radicals_formed": "C#CCOC(=O)[CH]O + [CH2]c1ccccc1", "bond_dissociation_enthalpy_kj_per_mol": 270}

### COC(C)(OC)Oc1ccccc1

{"bond": "C-H", "radicals_formed": "COC(C)(OC)Oc1cc[c]cc1 + [H]", "bond_dissociation_enthalpy_kj_per_mol": 475}
{"bond": "C-H", "radicals_formed": "COC(C)(OC)Oc1[c]cccc1 + [H]", "bond_dissociation_enthalpy_kj_per_mol": 473}
{"bond": "C-H", "radicals_formed": "COC(C)(OC)Oc1c[c]ccc1 + [H]", "bond_dissociation_enthalpy_kj_per_mol": 471}
{"bond": "C-O", "radicals_formed": "COC(C)([O])OC + [c]1ccccc1", "bond_dissociation_enthalpy_kj_per_mol": 434}
{"bond": "C-H", "radicals_formed": "[CH2]C(OC)(OC)Oc1ccccc1 + [H]", "bond_dissociation_enthalpy_kj_per_mol": 433}
{"bond": "C-H", "radicals_formed": "[CH2]OC(C)(OC)Oc1ccccc1 + [H]", "bond_dissociation_enthalpy_kj_per_mol": 412}
{"bond": "C-O", "radicals_formed": "C[O] + CO[C](C)Oc1ccccc1", "bond_dissociation_enthalpy_kj_per_mol": 378}
{"bond": "C-C", "radicals_formed": "CO[C](OC)Oc1ccccc1 + [CH3]", "bond_dissociation_enthalpy_kj_per_mol": 373}
{"bond": "C-O", "radicals_formed": "[CH3] + COC(C)([O])Oc1ccccc1", "bond_dissociation_enthalpy_kj_per_mol": 365}
{"bond": "C-O", "radicals_formed": "CO[C](C)OC + [O]c1ccccc1", "bond_dissociation_enthalpy_kj_per_mol": 299}

### FC(F)(F)Oc1ncccn1

{"bond": "C-F", "radicals_formed": "[F] + F[C](F)Oc1ncccn1", "bond_dissociation_enthalpy_kj_per_mol": 529}
{"bond": "C-H", "radicals_formed": "FC(F)(F)Oc1nc[c]cn1 + [H]", "bond_dissociation_enthalpy_kj_per_mol": 486}
{"bond": "C-O", "radicals_formed": "[O]C(F)(F)F + [c]1ncccn1", "bond_dissociation_enthalpy_kj_per_mol": 468}
{"bond": "C-H", "radicals_formed": "FC(F)(F)Oc1n[c]ccn1 + [H]", "bond_dissociation_enthalpy_kj_per_mol": 451}
{"bond": "C-O", "radicals_formed": "F[C](F)F + [O]c1ncccn1", "bond_dissociation_enthalpy_kj_per_mol": 389}

### CCc1cccc(C=CCBr)c1

{"bond": "C-C", "radicals_formed": "CCc1c[c]ccc1 + [CH]=CCBr", "bond_dissociation_enthalpy_kj_per_mol": 492}
{"bond": "C-H", "radicals_formed": "CCc1[c]ccc(C=CCBr)c1 + [H]", "bond_dissociation_enthalpy_kj_per_mol": 472}
{"bond": "C-H", "radicals_formed": "CCc1c[c]cc(C=CCBr)c1 + [H]", "bond_dissociation_enthalpy_kj_per_mol": 471}
{"bond": "C-H", "radicals_formed": "CCc1cc[c]c(C=CCBr)c1 + [H]", "bond_dissociation_enthalpy_kj_per_mol": 471}
{"bond": "C-H", "radicals_formed": "CCc1[c]c(C=CCBr)ccc1 + [H]", "bond_dissociation_enthalpy_kj_per_mol": 469}
{"bond": "C-H", "radicals_formed": "CCc1cccc(C=[C]CBr)c1 + [H]", "bond_dissociation_enthalpy_kj_per_mol": 460}
{"bond": "C-H", "radicals_formed": "CCc1cccc([C]=CCBr)c1 + [H]", "bond_dissociation_enthalpy_kj_per_mol": 437}
{"bond": "C-C", "radicals_formed": "[CH2]C + BrCC=Cc1c[c]ccc1", "bond_dissociation_enthalpy_kj_per_mol": 428}
{"bond": "C-H", "radicals_formed": "[CH2]Cc1cccc(C=CCBr)c1 + [H]", "bond_dissociation_enthalpy_kj_per_mol": 428}
{"bond": "C-C", "radicals_formed": "[CH]=Cc1cccc(CC)c1 + [CH2]Br", "bond_dissociation_enthalpy_kj_per_mol": 424}
{"bond": "C-H", "radicals_formed": "C[CH]c1cccc(C=CCBr)c1 + [H]", "bond_dissociation_enthalpy_kj_per_mol": 366}
{"bond": "C-H", "radicals_formed": "CCc1cccc(C=C[CH]Br)c1 + [H]", "bond_dissociation_enthalpy_kj_per_mol": 341}
{"bond": "C-C", "radicals_formed": "[CH3] + [CH2]c1cccc(C=CCBr)c1", "bond_dissociation_enthalpy_kj_per_mol": 326}
{"bond": "C-Br", "radicals_formed": "[CH2]C=Cc1cccc(CC)c1 + [Br]", "bond_dissociation_enthalpy_kj_per_mol": 218}

### COc1ccc(CSC)cc1

{"bond": "C-H", "radicals_formed": "COc1c[c]c(CSC)cc1 + [H]", "bond_dissociation_enthalpy_kj_per_mol": 472}
{"bond": "C-H", "radicals_formed": "COc1[c]cc(CSC)cc1 + [H]", "bond_dissociation_enthalpy_kj_per_mol": 471}
{"bond": "C-O", "radicals_formed": "C[O] + CSCc1cc[c]cc1", "bond_dissociation_enthalpy_kj_per_mol": 426}
{"bond": "C-H", "radicals_formed": "[CH2]Oc1ccc(CSC)cc1 + [H]", "bond_dissociation_enthalpy_kj_per_mol": 408}
{"bond": "C-C", "radicals_formed": "COc1cc[c]cc1 + [CH2]SC", "bond_dissociation_enthalpy_kj_per_mol": 405}
{"bond": "C-H", "radicals_formed": "[CH2]SCc1ccc(OC)cc1 + [H]", "bond_dissociation_enthalpy_kj_per_mol": 394}
{"bond": "C-H", "radicals_formed": "COc1ccc([CH]SC)cc1 + [H]", "bond_dissociation_enthalpy_kj_per_mol": 352}
{"bond": "C-S", "radicals_formed": "COc1ccc(C[S])cc1 + [CH3]", "bond_dissociation_enthalpy_kj_per_mol": 313}
{"bond": "C-O", "radicals_formed": "[CH3] + CSCc1ccc([O])cc1", "bond_dissociation_enthalpy_kj_per_mol": 268}
{"bond": "C-S", "radicals_formed": "[CH2]c1ccc(OC)cc1 + C[S]", "bond_dissociation_enthalpy_kj_per_mol": 257}